## Isomers (calculated, gas phase, 298.15 K)

### C4H9BN2O3 (±0.5 kcal/mol)

isomer	ΔH relative to the lowest isomer listed (kcal/mol)
NC(=O)OB(O)[C@@H]1C[C@H]1N	31.1
N#CC[C@@](N)(O)CB(O)O	25.8
C=CCNC(=O)NB(O)O	0.0

### C8H13NO (±0.2 kcal/mol)

isomer	ΔH relative to the lowest isomer listed (kcal/mol)
CC(=O)NC/C=C\C1CC1	0.1
CC(=O)NC/C=C/C1CC1	0.0

### C6H13BrOSi (±0.19 kcal/mol)

isomer	ΔH relative to the lowest isomer listed (kcal/mol)
C[Si](C)(C)[C@@H](O)/C=C/Br	0.9
C[Si](C)(C)[C@@H](O)/C=C\Br	0.0

### C10H14 (±0.2 kcal/mol)

isomer	ΔH relative to the lowest isomer listed (kcal/mol)
C/C=C/C=C\C=C/C1CC1	3.0
C/C=C/C=C/C=C\C1CC1	1.5
C/C=C/C=C\C=C\C1CC1	1.3
C/C=C/C=C/C=C/C1CC1	0.0

### C10H14O2 (±0.2 kcal/mol)

isomer	ΔH relative to the lowest isomer listed (kcal/mol)
C#CC[C@@H](C=C)OC/C=C\OC	1.4
C#CC[C@@H](C=C)OC/C=C/OC	0.0

### C14H11F2N (±0.7 kcal/mol)

isomer	ΔH relative to the lowest isomer listed (kcal/mol)
N#Cc1ccc(/C=C/C=C/C=C/C(F)F)cc1	21.0
FC(F)c1cccc(/C=C/c2ccncc2)c1	0.0

### C9H20N4O3S (±0.3 kcal/mol)

isomer	ΔH relative to the lowest isomer listed (kcal/mol)
CO[C@@]12NCCCN[C@H]1CNC[C@H]2S(N)(=O)=O	4.4
CO[C@@]12NCCCN[C@@H]1CNC[C@@H]2S(N)(=O)=O	4.3
CO[C@@]12NCCCN[C@H]1CNC[C@@H]2S(N)(=O)=O	3.4
CO[C@@]12NCCCN[C@@H]1CNC[C@H]2S(N)(=O)=O	0.0

### C6H9FO2 (±0.19 kcal/mol)

isomer	ΔH relative to the lowest isomer listed (kcal/mol)
C=C[C@@H](OC)O/C=C/F	1.3
C=C[C@@H](OC)O/C=C\F	0.0